Computed electron affinities of radicals (gas phase, 298.15 K, ±0.02 eV):

radical: anion, electron affinity (eV)
[O]Cc1cnc(C2CC2)cn1: [O-]Cc1cnc(C2CC2)cn1, 2.324
[O]Cc1cnc(Cc2ccccc2)cn1: [O-]Cc1cnc(Cc2ccccc2)cn1, 2.389
[O]Cc1cnc(-c2ccccc2)cn1: [O-]Cc1cnc(-c2ccccc2)cn1, 2.438
[O]Cc1cnc(S)cn1: [O-]Cc1cnc(S)cn1, 2.467
[O]Cc1cnc(Cl)cn1: [O-]Cc1cnc(Cl)cn1, 2.585
[O]Cc1cnc(Br)cn1: [O-]Cc1cnc(Br)cn1, 2.610
OCc1cnc([S])cn1: OCc1cnc([S-])cn1, 3.006
[O]c1cnc(-c2ccccc2)cn1: [O-]c1cnc(-c2ccccc2)cn1, 3.051
[O]c1cnc(Br)cn1: [O-]c1cnc(Br)cn1, 3.285
[O]c1cnc(C(F)(F)F)cn1: [O-]c1cnc(C(F)(F)F)cn1, 3.688
[O]c1cnc([N+](=O)[O-])cn1: O=[N+]([O-])c1cnc([O-])cn1, 4.031